Bond dissociation enthalpy by substituent (computed, gas phase, 298.15 K, machine-learned potential, ±0.4 kcal/mol)

substituent: molecule, product, bond dissociation enthalpy (kcal/mol)
phenyl: CC(N)(O)Cc1ccccc1, CC(N)(O)[CH]c1ccccc1 + [H], 91.8
ethynyl: C#CCC(C)(N)O, C#C[CH]C(C)(N)O + [H], 92.1
4-pyridyl: CC(N)(O)Cc1ccncc1, CC(N)(O)[CH]c1ccncc1 + [H], 92.4
hydroxy: CC(N)(O)CO, CC(N)(O)[CH]O + [H], 96.2
cyano: CC(N)(O)CC#N, CC(N)(O)[CH]C#N + [H], 96.5
carboxy: CC(N)(O)CC(=O)O, CC(N)(O)[CH]C(=O)O + [H], 96.9
methyl: CCC(C)(N)O, C[CH]C(C)(N)O + [H], 98.9
2-oxopropyl: CC(=O)CCC(C)(N)O, CC(=O)C[CH]C(C)(N)O + [H], 99.3
H: CC(C)(N)O, [CH2]C(C)(N)O + [H], 102.6